Conformers, calculated (isolated molecules, atoms numbered as in the SMILES, hydrogens last, from a machine-learned potential, ±0.004 eV)

**CC(C)C[C@@H](O)[C@H](O)c1ccc(N)cc1**

| conformer | shape | energy above the lowest (eV) |
| --- | --- | --- |
| 1 | C1-C2-C4-C5 -177°; C2-C4-C5-O6 56°; C4-C5-O6-H26 169°; C4-C5-C7-O8 -175°; C5-C7-O8-H28 -179°; hydrogen bond O6-H···O8 2.16 Å | 0.000 |
| 2 | C1-C2-C4-C5 -72°; C2-C4-C5-O6 148°; C4-C5-O6-H26 169°; C4-C5-C7-O8 -176°; C5-C7-O8-H28 180°; hydrogen bond O6-H···O8 2.17 Å | 0.054 |
| 3 | C1-C2-C4-C5 60°; C2-C4-C5-O6 59°; C4-C5-O6-H26 -67°; C4-C5-C7-O8 -177°; C5-C7-O8-H28 44°; hydrogen bond O8-H···O6 2.13 Å | 0.057 |
| 4 | C1-C2-C4-C5 172°; C2-C4-C5-O6 79°; C4-C5-O6-H26 167°; C4-C5-C7-O8 -173°; C5-C7-O8-H28 -178°; hydrogen bond O6-H···O8 2.10 Å | 0.062 |
| 5 | C1-C2-C4-C5 61°; C2-C4-C5-O6 59°; C4-C5-O6-H26 59°; C4-C5-C7-O8 61°; C5-C7-O8-H28 177° | 0.107 |

**C[C@@H](O)[C@@H](N)O**

| conformer | shape | energy above the lowest (eV) |
| --- | --- | --- |
| 1 | C1-C2-O3-H11 173°; C1-C2-C4-N5 180°; C2-C4-N5-H13 -73°; C2-C4-O6-H15 -43°; hydrogen bond O3-H···N5 2.26 Å; hydrogen bond O6-H···O3 2.27 Å | 0.000 |
| 2 | C1-C2-O3-H11 67°; C1-C2-C4-N5 180°; C2-C4-N5-H13 32°; C2-C4-O6-H15 -154° | 0.012 |
| 3 | C1-C2-O3-H11 168°; C1-C2-C4-N5 65°; C2-C4-N5-H13 -173°; C2-C4-O6-H15 164°; hydrogen bond O3-H···O6 2.13 Å | 0.033 |
| 4 | C1-C2-O3-H11 78°; C1-C2-C4-N5 -65°; C2-C4-N5-H13 -162°; C2-C4-O6-H15 168°; hydrogen bond O3-H···N5 2.28 Å | 0.050 |
| 5 | C1-C2-O3-H11 80°; C1-C2-C4-N5 -62°; C2-C4-N5-H13 -167°; C2-C4-O6-H15 62° | 0.062 |